Bond strengths, computed (gas phase, 298.15 K, from a machine-learned potential, ±2 kJ/mol)

FC(F)(F)c1ccc(-c2ccccc2)nc1

bond,radicals formed,bond dissociation enthalpy (kJ/mol)
C-F,fluorine atom ([F]) + F[C](F)c1ccc(-c2ccccc2)nc1,494
C-C,F[C](F)F + [c]1ccc(-c2ccccc2)nc1,462
C-C,FC(F)(F)c1cc[c]nc1 + phenyl radical ([c]1ccccc1),480
C-H,FC(F)(F)c1[c]cc(-c2ccccc2)nc1 + hydrogen atom ([H]),475
C-H,FC(F)(F)c1c[c]c(-c2ccccc2)nc1 + hydrogen atom ([H]),470
C-H,FC(F)(F)c1ccc(-c2[c]cccc2)nc1 + hydrogen atom ([H]),466
C-H,FC(F)(F)c1ccc(-c2c[c]ccc2)nc1 + hydrogen atom ([H]),472
C-H,FC(F)(F)c1ccc(-c2cc[c]cc2)nc1 + hydrogen atom ([H]),473
C-H,FC(F)(F)c1[c]nc(-c2ccccc2)cc1 + hydrogen atom ([H]),450

COc1cnc([N+](=O)[O-])cn1

bond,radicals formed,bond dissociation enthalpy (kJ/mol)
C-O,methyl radical ([CH3]) + [O]c1cnc([N+](=O)[O-])cn1,323
C-O,methoxy radical (C[O]) + O=[N+]([O-])c1cn[c]cn1,447
C-H,[CH2]Oc1cnc([N+](=O)[O-])cn1 + hydrogen atom ([H]),416
C-H,COc1[c]nc([N+](=O)[O-])cn1 + hydrogen atom ([H]),457
C-H,COc1cnc([N+](=O)[O-])[c]n1 + hydrogen atom ([H]),461
C-N,COc1cn[c]cn1 + O=[N+][O-],282

CP(C)(=O)C1CC(Cl)CO1

bond,radicals formed,bond dissociation enthalpy (kJ/mol)
C-P,methyl radical ([CH3]) + C[P](=O)C1CC(Cl)CO1,360
C-P,C[P](C)=O + ClC1C[CH]OC1,329
C-Cl,CP(C)(=O)C1C[CH]CO1 + chlorine atom ([Cl]),348
C-H,[CH2]P(C)(=O)C1CC(Cl)CO1 + hydrogen atom ([H]),429
C-H,CP(C)(=O)[C]1CC(Cl)CO1 + hydrogen atom ([H]),375
C-H,CP(C)(=O)C1[CH]C(Cl)CO1 + hydrogen atom ([H]),402
C-H,CP(C)(=O)C1C[C](Cl)CO1 + hydrogen atom ([H]),408
C-H,CP(C)(=O)C1CC(Cl)[CH]O1 + hydrogen atom ([H]),384

C=CCCS(=O)(=O)C=C

bond,radicals formed,bond dissociation enthalpy (kJ/mol)
C-C,vinyl radical ([CH]=C) + [CH2]CS(=O)(=O)C=C,417
C-C,allyl radical ([CH2]C=C) + [CH2]S(=O)(=O)C=C,326
C-S,[CH2]CC=C + C=C[S](=O)=O,302
C-S,C=CCC[S](=O)=O + vinyl radical ([CH]=C),331
C-H,[CH]=CCCS(=O)(=O)C=C + hydrogen atom ([H]),466
C-H,C=[C]CCS(=O)(=O)C=C + hydrogen atom ([H]),453
C-H,C=C[CH]CS(=O)(=O)C=C + hydrogen atom ([H]),355
C-H,C=CC[CH]S(=O)(=O)C=C + hydrogen atom ([H]),419
C-H,C=[C]S(=O)(=O)CCC=C + hydrogen atom ([H]),465
C-H,[CH]=CS(=O)(=O)CCC=C + hydrogen atom ([H]),465